Reaction enthalpies from bond strengths, computed (isolated molecules, 298.15 K, bond dissociation enthalpies in kcal/mol, ±0.5 kcal/mol)

COC(=O)C(N)C(C)C + F → CC(C)C(N)F + COC=O
Broken: C-C in COC(=O)C(N)C(C)C 86.9, F-H in F 136.3
Formed: C-F in CC(C)C(N)F 116.1, C-H in COC=O 99.4
ΔH = 223.2 - 215.5 = 7.7 kcal/mol

COC(=O)C(N)C=O + CCl → CN + COC(=O)C(Cl)C=O
Broken: N-C in COC(=O)C(N)C=O 77.8, C-Cl in CCl 83.6
Formed: N-C in CN 84.2, C-Cl in COC(=O)C(Cl)C=O 68.8
ΔH = 161.4 - 153.0 = 8.4 kcal/mol

COC(=O)C(N)N + CCl → C + NC(N)C(=O)OCCl
Broken: H-C in COC(=O)C(N)N 99.7, C-Cl in CCl 83.6
Formed: H-C in C 104.7, C-Cl in NC(N)C(=O)OCCl 82.3
ΔH = 183.3 - 187.0 = -3.7 kcal/mol

COC(=O)C(N)N(C)C + ClCl → Cl + CN(C)C(N)C(=O)OCCl
Broken: H-C in COC(=O)C(N)N(C)C 99.6, Cl-Cl in ClCl 57.8
Formed: H-Cl in Cl 103.0, C-Cl in CN(C)C(N)C(=O)OCCl 83.0
ΔH = 157.4 - 186.0 = -28.6 kcal/mol

COC(=O)C(N)OC + ClCl → COC(=O)C(Cl)OC + NCl
Broken: C-N in COC(=O)C(N)OC 79.1, Cl-Cl in ClCl 57.8
Formed: C-Cl in COC(=O)C(Cl)OC 71.4, N-Cl in NCl 61.3
ΔH = 136.9 - 132.7 = 4.2 kcal/mol

COC(=O)C(N)[N+](=O)[O-] + BrBr → NC(C(=O)OCBr)[N+](=O)[O-] + Br
Broken: C-H in COC(=O)C(N)[N+](=O)[O-] 100.5, Br-Br in BrBr 46.0
Formed: C-Br in NC(C(=O)OCBr)[N+](=O)[O-] 67.7, H-Br in Br 87.2
ΔH = 146.5 - 154.9 = -8.4 kcal/mol